Heats of reaction, computed (gas phase, 298.15 K, ±0.5 to 1.1 kcal/mol)

reaction: heat of reaction (kcal/mol)
O=P(O)(O)Oc1cccc(-c2ccc(F)cc2)c1 + O[N+](=O)[O-] → O=[N+]([O-])c1c(OP(=O)(O)O)cccc1-c1ccc(F)cc1 + O: -24.9
O=P(O)(O)Oc1cccc(-c2ccc(F)cc2)c1 + ClCl → O=P(O)(O)Oc1ccc(Cl)c(-c2ccc(F)cc2)c1 + Cl: -27.4
CCC(O)OC + C → CCC + COCO: 8.4
CCC(O)OC + ClCl → COC(O)CCCl + Cl: -28.6
NCC=CC(F)C=O + O → NCC=CC(F)C(O)O: -9.7
NCC=CC(F)C=O + ClCl → NC(Cl)C=CC(F)C=O + Cl: -33.8